**Conformers, calculated (gas phase, atoms numbered as in the SMILES, hydrogens last, ±0.4 kJ/mol)**

NCc1c(Cl)c(C(=O)OC#Cc2nn[nH]n2)nn1C(F)(F)F:

{"conformer": "1", "shape": "H23-N1-C2-C3 60°; N1-C2-C3-C4 85°; C4-C6-C7-O8 0°; C6-C7-O9-C10 180°; N17-N18-C19-F20 110°", "energy_above_the_lowest_kj_per_mol": 0.00}
{"conformer": "2", "shape": "H23-N1-C2-C3 -70°; N1-C2-C3-C4 113°; C4-C6-C7-O8 0°; C6-C7-O9-C10 180°; N17-N18-C19-F20 155°", "energy_above_the_lowest_kj_per_mol": 1.62}
{"conformer": "3", "shape": "H23-N1-C2-C3 60°; N1-C2-C3-C4 85°; C4-C6-C7-O8 -179°; C6-C7-O9-C10 -180°; N17-N18-C19-F20 -132°", "energy_above_the_lowest_kj_per_mol": 4.60}
{"conformer": "4", "shape": "H23-N1-C2-C3 -167°; N1-C2-C3-C4 89°; C4-C6-C7-O8 3°; C6-C7-O9-C10 179°; N17-N18-C19-F20 -139°", "energy_above_the_lowest_kj_per_mol": 5.26}
{"conformer": "5", "shape": "H23-N1-C2-C3 -72°; N1-C2-C3-C4 114°; C4-C6-C7-O8 179°; C6-C7-O9-C10 179°; N17-N18-C19-F20 35°", "energy_above_the_lowest_kj_per_mol": 6.59}

NCc1c(Cl)cc(C(=O)O)cc1CS[C@@H]1COCSC1:

{"conformer": "1", "shape": "H21-N1-C2-C3 -63°; N1-C2-C3-C4 102°; C6-C7-C8-O9 0°; C7-C8-O10-H26 -180°; C11-C12-C13-S14 95°; S14 on C15 equatorial", "energy_above_the_lowest_kj_per_mol": 0.00}
{"conformer": "2", "shape": "H21-N1-C2-C3 53°; N1-C2-C3-C4 78°; C6-C7-C8-O9 0°; C7-C8-O10-H26 -180°; C11-C12-C13-S14 71°; S14 on C15 equatorial", "energy_above_the_lowest_kj_per_mol": 3.51}
{"conformer": "3", "shape": "H21-N1-C2-C3 177°; N1-C2-C3-C4 -105°; C6-C7-C8-O9 178°; C7-C8-O10-H26 -180°; C11-C12-C13-S14 -65°; S14 on C15 equatorial", "energy_above_the_lowest_kj_per_mol": 4.52}
{"conformer": "4", "shape": "H21-N1-C2-C3 54°; N1-C2-C3-C4 82°; C6-C7-C8-O9 -179°; C7-C8-O10-H26 180°; C11-C12-C13-S14 69°; S14 on C15 axial", "energy_above_the_lowest_kj_per_mol": 14.48}
{"conformer": "5", "shape": "H21-N1-C2-C3 179°; N1-C2-C3-C4 104°; C6-C7-C8-O9 2°; C7-C8-O10-H26 -179°; C11-C12-C13-S14 100°", "energy_above_the_lowest_kj_per_mol": 14.97}

NCc1c(NN)nc(Br)c(N)c1CN:

{"conformer": "1", "shape": "H15-N1-C2-C3 -64°; N1-C2-C3-C4 -64°; C3-C4-N5-N6 172°; C4-N5-N6-H20 -25°; C8-C10-N11-H22 14°; hydrogen bond N5-H···N1 2.15 Å; hydrogen bond N11-H···N14 2.17 Å", "energy_above_the_lowest_kj_per_mol": 0.00}
{"conformer": "2", "shape": "H15-N1-C2-C3 178°; N1-C2-C3-C4 -113°; C3-C4-N5-N6 -173°; C4-N5-N6-H20 -89°; C8-C10-N11-H22 13°; hydrogen bond N11-H···N14 2.23 Å", "energy_above_the_lowest_kj_per_mol": 3.79}
{"conformer": "3", "shape": "H15-N1-C2-C3 64°; N1-C2-C3-C4 67°; C3-C4-N5-N6 -172°; C4-N5-N6-H20 26°; C8-C10-N11-H22 -14°; hydrogen bond N5-H···N1 2.18 Å", "energy_above_the_lowest_kj_per_mol": 6.63}
{"conformer": "4", "shape": "H15-N1-C2-C3 175°; N1-C2-C3-C4 -68°; C3-C4-N5-N6 170°; C4-N5-N6-H20 88°; C8-C10-N11-H22 138°; hydrogen bond N5-H···N1 2.22 Å", "energy_above_the_lowest_kj_per_mol": 8.61}
{"conformer": "5", "shape": "H15-N1-C2-C3 -59°; N1-C2-C3-C4 91°; C3-C4-N5-N6 -170°; C4-N5-N6-H20 23°; C8-C10-N11-H22 143°; hydrogen bond N11-H···N14 2.18 Å", "energy_above_the_lowest_kj_per_mol": 10.31}

NCc1c(OC(F)(F)F)cccc1C(=O)N[C@@H]1CCCNC1:

{"conformer": "1", "shape": "H23-N1-C2-C3 58°; N1-C2-C3-C4 -89°; C3-C4-O5-C6 178°; C4-O5-C6-F7 -179°; C12-C13-C14-O15 130°; N16 on C17 equatorial", "energy_above_the_lowest_kj_per_mol": 0.00}
{"conformer": "2", "shape": "H23-N1-C2-C3 -76°; N1-C2-C3-C4 116°; C3-C4-O5-C6 -173°; C4-O5-C6-F7 176°; C12-C13-C14-O15 124°; N16 on C17 equatorial", "energy_above_the_lowest_kj_per_mol": 7.40}
{"conformer": "3", "shape": "H23-N1-C2-C3 56°; N1-C2-C3-C4 -123°; C3-C4-O5-C6 -96°; C4-O5-C6-F7 -63°; C12-C13-C14-O15 48°; N16 on C17 equatorial", "energy_above_the_lowest_kj_per_mol": 9.79}
{"conformer": "4", "shape": "H23-N1-C2-C3 -59°; N1-C2-C3-C4 94°; C3-C4-O5-C6 -171°; C4-O5-C6-F7 175°; C12-C13-C14-O15 36°; hydrogen bond N16-H···N1 2.00 Å; hydrogen bond N21-H···O15 2.19 Å", "energy_above_the_lowest_kj_per_mol": 11.05}
{"conformer": "5", "shape": "H23-N1-C2-C3 175°; N1-C2-C3-C4 73°; C3-C4-O5-C6 109°; C4-O5-C6-F7 -172°; C12-C13-C14-O15 77°; N16 on C17 equatorial", "energy_above_the_lowest_kj_per_mol": 11.84}

NCc1c(S)cccc1C(=O)O:

{"conformer": "1", "shape": "H13-N1-C2-C3 176°; N1-C2-C3-C4 -78°; C3-C4-S5-H17 36°; C8-C9-C10-O11 148°; C9-C10-O12-H21 177°", "energy_above_the_lowest_kj_per_mol": 0.00}
{"conformer": "2", "shape": "H13-N1-C2-C3 -59°; N1-C2-C3-C4 103°; C3-C4-S5-H17 -172°; C8-C9-C10-O11 35°; C9-C10-O12-H21 -1°; hydrogen bond O12-H···N1 1.76 Å", "energy_above_the_lowest_kj_per_mol": 2.04}
{"conformer": "3", "shape": "H13-N1-C2-C3 -177°; N1-C2-C3-C4 75°; C3-C4-S5-H17 -35°; C8-C9-C10-O11 35°; C9-C10-O12-H21 178°", "energy_above_the_lowest_kj_per_mol": 5.92}

NCc1c[nH]c(/C=N\O)c1NC(=O)c1ccn[nH]1:

{"conformer": "1", "shape": "H19-N1-C2-C3 -65°; N1-C2-C3-C4 130°; N5-C6-C7-N8 -3°; C7-N8-O9-H26 179°; C6-C10-N11-C12 43°; hydrogen bond N5-H···O9 2.00 Å; hydrogen bond N11-H···N1 2.12 Å", "energy_above_the_lowest_kj_per_mol": 0.00}
{"conformer": "2", "shape": "H19-N1-C2-C3 -179°; N1-C2-C3-C4 133°; N5-C6-C7-N8 -3°; C7-N8-O9-H26 179°; C6-C10-N11-C12 41°; hydrogen bond N5-H···O9 1.99 Å; hydrogen bond N11-H···N1 2.04 Å", "energy_above_the_lowest_kj_per_mol": 16.17}
{"conformer": "3", "shape": "H19-N1-C2-C3 59°; N1-C2-C3-C4 95°; N5-C6-C7-N8 -1°; C7-N8-O9-H26 179°; C6-C10-N11-C12 55°; hydrogen bond N5-H···O9 2.02 Å", "energy_above_the_lowest_kj_per_mol": 25.25}
{"conformer": "4", "shape": "H19-N1-C2-C3 -56°; N1-C2-C3-C4 80°; N5-C6-C7-N8 150°; C7-N8-O9-H26 -176°; C6-C10-N11-C12 -127°; hydrogen bond N1-H···O13 2.14 Å; hydrogen bond N11-H···O9 1.92 Å", "energy_above_the_lowest_kj_per_mol": 26.35}